# Enthalpies of isomers (computed, gas phase, 298.15 K, machine-learned potential, ±1.1 kJ/mol)

## C6H10BNO5

| isomer | relative enthalpy (kJ/mol) |
| --- | --- |
| O=C1NC(=O)[C@@H](B(O)O)[C@@H]1CCO | 0 |
| O=C1NC(=O)[C@H](B(O)O)[C@@H]1CCO | 9 |

## C3H5NO3

| isomer | relative enthalpy (kJ/mol) |
| --- | --- |
| O=C(O)[C@@H]1N[C@H]1O | 0 |
| NC(=O)[C@@H]1COO1 | 252 |
| O=[N+]([O-])[C@@H]1CCO1 | 317 |

## C13H20BrNO2

| isomer | relative enthalpy (kJ/mol) |
| --- | --- |
| C=C[C@@H]1C[C@@H](OCC)[C@@H]2N[C@](Br)(C(C)=O)C[C@@H]21 | 0 |
| C=C[C@@H]1C[C@@H](OCC)[C@@H]2N[C@@](Br)(C(C)=O)C[C@@H]21 | 5 |
| C=C[C@@H]1C[C@@H](OCC)[C@@H]2N[C@@](Br)(C(C)=O)C[C@H]21 | 46 |
| C=C[C@@H]1C[C@@H](OCC)[C@H]2N[C@@](Br)(C(C)=O)C[C@@H]21 | 60 |